A relaxed molecule, computed positions (Å). Atoms in the order of the SMILES, hydrogens last

CCC/C=C/c1ccc(Cl)cc1

atom x y z
C1 0.255 -2.930 -1.809
C2 -0.735 -2.092 -2.605
C3 -1.612 -1.208 -1.713
C4 -0.829 -0.154 -1.000
C5 -0.718 -0.065 0.330
C6 0.040 0.940 1.084
C7 -0.031 0.931 2.479
C8 0.656 1.862 3.250
C9 1.432 2.818 2.613
Cl10 2.293 3.988 3.555
C11 1.528 2.852 1.227
C12 0.836 1.916 0.475
H13 0.863 -3.552 -2.466
H14 0.923 -2.298 -1.225
H15 -0.268 -3.589 -1.115
H16 -1.380 -2.744 -3.197
H17 -0.197 -1.460 -3.315
H18 -2.136 -1.830 -0.983
H19 -2.375 -0.730 -2.333
H20 -0.319 0.567 -1.634
H21 -1.242 -0.799 0.935
H22 -0.637 0.183 2.972
H23 0.593 1.847 4.327
H24 2.140 3.602 0.750
H25 0.923 1.949 -0.602